## Reaction enthalpies from bond strengths, computed (gas phase, 298.15 K, bond dissociation enthalpies in kcal/mol, ±0.4 kcal/mol)

COC1CC1C + N → COC1CC1N + C; broken C-C in COC1CC1C 98.7, N-H in N 107.2; formed C-N in COC1CC1N 95.6, C-H in C 104.7; ΔH 205.9 - 200.3 = 5.6 kcal/mol

CCC(C)(C)C(C)(C)C + [H][H] → CCC(C)C(C)(C)C + C; broken C-C in CCC(C)(C)C(C)(C)C 83.5, H-H in [H][H] 104.1; formed C-H in CCC(C)C(C)(C)C 96.4, C-H in C 104.7; ΔH 187.6 - 201.1 = -13.5 kcal/mol

CC(=O)C=CF + O → OC=CF + CC=O; broken C-C in CC(=O)C=CF 98.9, O-H in O 118.6; formed C-O in OC=CF 111.1, C-H in CC=O 89.1; ΔH 217.5 - 200.2 = 17.3 kcal/mol

Fc1ncco1 + N → NF + c1cocn1; broken F-C in Fc1ncco1 131.4, N-H in N 107.2; formed F-N in NF 69.7, C-H in c1cocn1 119.1; ΔH 238.6 - 188.8 = 49.8 kcal/mol